**Reaction energies (computed, gas phase, 298.15 K, from a machine-learned potential, ±3 kJ/mol)**

reaction: type | heat of reaction (kJ/mol) | Gibbs energy of reaction (kJ/mol)
- C=CN1CCC(C=O)C1 + Cl ⇌ CC(Cl)N1CCC(C=O)C1: addition of hydrogen chloride to the C=C bond | -71.8 | -25.9
- C=CN1CCC(C=O)C1 + NO ⇌ C=CN1CCC(C=NO)C1 + O: oxime formation | -55.0 | -49.0
- C=CN1CCC(C=O)C1 + C ⇌ C=CN1CCC(C)C1 + C=O: exchange of groups with methane | 41.2 | 36.6
- C=CN1CCC(C=O)C1 + CO ⇌ C=CN1CCC(C(O)OC)C1: addition of methanol to the carbonyl group | -53.2 | 0.8
- C=CN1CCC(C=O)C1 + Cl ⇌ O=CC1CCN(CCCl)C1: addition of hydrogen chloride to the C=C bond | -37.2 | 6.3
- C=CN1CCC(C=O)C1 + O ⇌ O=CC1CCN(CCO)C1: addition of water to the C=C bond | -20.4 | 27.9
- C=CN1CCC(C=O)C1 + [H][H] ⇌ CCN1CCC(C=O)C1: hydrogenation of the C=C bond | -106.3 | -70.0
- C=CN1CCC(C=O)C1 + BrBr ⇌ O=CC1CCN(C(Br)CBr)C1: addition of bromine to the C=C bond | -125.4 | -76.8
- C=CN1CCC(CC)C1 + Br ⇌ CCC1CCN(CCBr)C1: addition of hydrogen bromide to the C=C bond | -45.6 | -0.5
- C=CN1CCC(CC)C1 + Br ⇌ CCC1CCN(C(C)Br)C1: addition of hydrogen bromide to the C=C bond | -88.2 | -41.6
- C=CN1CCC(CC)C1 + ClCl ⇌ C=CN1CC(Cl)C(CC)C1 + Cl: chlorination of a saturated carbon | -128.5 | -126.3
- C=CN1CCC(CC)C1 + Cl ⇌ CCC1CCN(CCCl)C1: addition of hydrogen chloride to the C=C bond | -36.0 | 7.6
- C=CN1CCC(CC)C1 + C ⇌ C=CN1CCC(C)C1 + CC: exchange of groups with methane | 11.3 | 7.6
- C=CN1CCC(CC)C1 + ClCl ⇌ C=CN1CCC(Cl)(CC)C1 + Cl: chlorination of a saturated carbon | -136.9 | -132.6
- C=CN1CCC(CC)C1 + [H][H] ⇌ CCC1CCN(CC)C1: hydrogenation of the C=C bond | -102.9 | -65.7
- C=CN1CCC(CC)C1 + BrBr ⇌ CCC1CCN(C(Br)CBr)C1: addition of bromine to the C=C bond | -131.5 | -83.3
- C=CN1CCC(CN)C1 + Cl ⇌ NCC1CCN(CCCl)C1: addition of hydrogen chloride to the C=C bond | -37.3 | 6.1
- C=CN1CCC(CN)C1 + C ⇌ C=CN1CCC(C)C1 + CN: exchange of groups with methane | 18.9 | 10.0
- C=CN1CCC(CN)C1 + Cl ⇌ CC(Cl)N1CCC(CN)C1: addition of hydrogen chloride to the C=C bond | -74.2 | -28.3
- C=CN1CCC(CN)C1 + BrBr ⇌ NCC1CCN(C(Br)CBr)C1: addition of bromine to the C=C bond | -132.2 | -84.9
- C=CN1CCC(CN)C1 + Br ⇌ NCC1CCN(CCBr)C1: addition of hydrogen bromide to the C=C bond | -46.2 | -2.0
- C=CN1CCC(CN)C1 + ClCl ⇌ C=CN1CCC(CN)C1Cl + Cl: chlorination of a saturated carbon | -154.4 | -152.5
- C=CN1CCC(CN)C1 + [H][H] ⇌ CCN1CCC(CN)C1: hydrogenation of the C=C bond | -104.1 | -66.0
- C=CN1CCC(CN)C1 + ClCl ⇌ C=CN1CC(CN)CC1Cl + Cl: chlorination of a saturated carbon | -153.4 | -151.6
- C=CN1CCC(CO)C1 + O ⇌ CC(O)N1CCC(CO)C1: addition of water to the C=C bond | -49.0 | -1.3
- C=CN1CCC(CO)C1 + Cl ⇌ OCC1CCN(CCCl)C1: addition of hydrogen chloride to the C=C bond | -33.9 | 8.3
- C=CN1CCC(CO)C1 + ClCl ⇌ C=CN1CC(CO)CC1Cl + Cl: chlorination of a saturated carbon | -147.5 | -148.4
- C=CN1CCC(CO)C1 + C ⇌ C=CN1CCC(C)C1 + CO: exchange of groups with methane | 27.4 | 15.7
- C=CN1CCC(CO)C1 ⇌ C=CN1CCC(=C)C1 + O: loss of water | 34.4 | -14.4
- C=CN1CCC(CO)C1 + BrBr ⇌ OCC1CCN(C(Br)CBr)C1: addition of bromine to the C=C bond | -125.6 | -81.8
- C=CN1CCC(CO)C1 + Br ⇌ CC(Br)N1CCC(CO)C1: addition of hydrogen bromide to the C=C bond | -86.2 | -41.1
- C=CN1CCC(CO)C1 + Cl ⇌ CC(Cl)N1CCC(CO)C1: addition of hydrogen chloride to the C=C bond | -73.0 | -27.8